Computed proton affinities of CC(C)CC(C)S (gas phase, 298.15 K, ±0.4 kcal/mol)

ion formed: atom; proton affinity (kcal/mol)
CC(C)CC(C)[SH2+]: S; 195.0